Bond strengths of NC(=O)CC(O)CS (computed, gas phase, 298.15 K, ±0.5 kcal/mol):

bond	radicals formed	bond dissociation enthalpy (kcal/mol)
C-N	[NH2] (amino radical) + O=[C]CC(O)CS	101.2
C-C	N[C]=O + [CH2]C(O)CS	90.5
C-C	[CH2]C(N)=O + O[CH]CS	85.2
C-O	NC(=O)C[CH]CS + [OH] (hydroxyl radical)	98.0
C-C	NC(=O)C[CH]O + [CH2]S	80.9
C-S	[CH2]C(O)CC(N)=O + [SH] (sulfanyl radical)	76.8
N-H	[NH]C(=O)CC(O)CS + [H] (hydrogen atom)	114.3
C-H	NC(=O)[CH]C(O)CS + [H] (hydrogen atom)	97.4
C-H	NC(=O)C[C](O)CS + [H] (hydrogen atom)	91.4
O-H	NC(=O)CC([O])CS + [H] (hydrogen atom)	108.4
C-H	NC(=O)CC(O)[CH]S + [H] (hydrogen atom)	94.9
S-H	NC(=O)CC(O)C[S] + [H] (hydrogen atom)	87.4